Deprotonation enthalpies, calculated (isolated molecules, 298.15 K, machine-learned potential, ±0.5 kcal/mol)

C=C(C)c1cc(=O)[nH]c(=O)[nH]1:

ion formed: atom | deprotonation enthalpy (kcal/mol)
C=C(C)c1cc(=O)[nH]c(=O)[n-]1: N | 334.2
C=C(C)c1cc(=O)[n-]c(=O)[nH]1: N | 345.7

CC(C)(C)C(N)C(=O)OCC1CC1:

CC(C)(C)[C-](N)C(=O)OCC1CC1: C | 371.2
CC(C)(C)C([NH-])C(=O)OCC1CC1: N | 384.2